Enthalpies of homolysis (calculated, isolated molecules, 298.15 K, some bonds left out, ±0.02 eV)

CC#CC1CCC(CC(=O)O)C1=O:

bond	radicals formed	enthalpy of homolysis (eV)
C-C	[CH3] + [C]#CC1CCC(CC(=O)O)C1=O	5.453
C-C	[C]#CC + O=C(O)CC1CC[CH]C1=O	4.971
O-H	CC#CC1CCC(CC([O])=O)C1=O + [H]	4.803
C-O	CC#CC1CCC(C[C]=O)C1=O + [OH]	4.781
C-H	CC#CC1[CH]CC(CC(=O)O)C1=O + [H]	4.335
C-H	CC#CC1C[CH]C(CC(=O)O)C1=O + [H]	4.314
C-H	CC#CC1CCC([CH]C(=O)O)C1=O + [H]	4.132
C-C	[CH2]C1CCC(C#CC)C1=O + O=[C]O	4.092
C-H	[CH2]C#CC1CCC(CC(=O)O)C1=O + [H]	3.941
C-H	CC#CC1CC[C](CC(=O)O)C1=O + [H]	3.879
C-H	CC#C[C]1CCC(CC(=O)O)C1=O + [H]	3.485
C-C	CC#CC1CC[CH]C1=O + [CH2]C(=O)O	3.438

CC(=O)CC1CCC(Br)C1=O:

bond	radicals formed	enthalpy of homolysis (eV)
C-H	CC(=O)CC1[CH]CC(Br)C1=O + [H]	4.251
C-H	[CH2]C(=O)CC1CCC(Br)C1=O + [H]	4.185
C-H	CC(=O)[CH]C1CCC(Br)C1=O + [H]	4.052
C-H	CC(=O)CC1CC[C](Br)C1=O + [H]	3.854
C-H	CC(=O)C[C]1CCC(Br)C1=O + [H]	3.785
C-C	[CH3] + O=[C]CC1CCC(Br)C1=O	3.708
C-C	C[C]=O + [CH2]C1CCC(Br)C1=O	3.701
C-C	[CH2]C(C)=O + O=C1[CH]CCC1Br	3.328
C-Br	CC(=O)CC1CC[CH]C1=O + [Br]	2.638

CC(=O)CC1CCC(CCl)C1=O:

bond	radicals formed	enthalpy of homolysis (eV)
C-H	CC(=O)CC1C[CH]C(CCl)C1=O + [H]	4.282
C-H	CC(=O)CC1[CH]CC(CCl)C1=O + [H]	4.279
C-H	CC(=O)CC1CCC([CH]Cl)C1=O + [H]	4.251
C-H	[CH2]C(=O)CC1CCC(CCl)C1=O + [H]	4.195
C-H	CC(=O)[CH]C1CCC(CCl)C1=O + [H]	4.062
C-H	CC(=O)CC1CC[C](CCl)C1=O + [H]	3.880
C-H	CC(=O)C[C]1CCC(CCl)C1=O + [H]	3.876
C-C	[CH3] + O=[C]CC1CCC(CCl)C1=O	3.724
C-C	C[C]=O + [CH2]C1CCC(CCl)C1=O	3.716
C-Cl	[CH2]C1CCC(CC(C)=O)C1=O + [Cl]	3.694
C-C	CC(=O)CC1CC[CH]C1=O + [CH2]Cl	3.512
C-C	[CH2]C(C)=O + O=C1[CH]CCC1CCl	3.367

CC(=O)CC1CCC(Cc2ccccc2)C1=O:

bond	radicals formed	enthalpy of homolysis (eV)
C-H	CC(=O)CC1CCC(Cc2[c]cccc2)C1=O + [H]	4.895
C-H	CC(=O)CC1CCC(Cc2cc[c]cc2)C1=O + [H]	4.889
C-H	CC(=O)CC1CCC(Cc2c[c]ccc2)C1=O + [H]	4.872
C-C	[CH2]C1CCC(CC(C)=O)C1=O + [c]1ccccc1	4.502
C-H	CC(=O)CC1[CH]CC(Cc2ccccc2)C1=O + [H]	4.304
C-H	CC(=O)CC1C[CH]C(Cc2ccccc2)C1=O + [H]	4.288
C-H	[CH2]C(=O)CC1CCC(Cc2ccccc2)C1=O + [H]	4.182
C-H	CC(=O)[CH]C1CCC(Cc2ccccc2)C1=O + [H]	4.048
C-H	CC(=O)CC1CCC([CH]c2ccccc2)C1=O + [H]	3.854
C-H	CC(=O)C[C]1CCC(Cc2ccccc2)C1=O + [H]	3.835
C-H	CC(=O)CC1CC[C](Cc2ccccc2)C1=O + [H]	3.815
C-C	[CH3] + O=[C]CC1CCC(Cc2ccccc2)C1=O	3.711
C-C	C[C]=O + [CH2]C1CCC(Cc2ccccc2)C1=O	3.700
C-C	[CH2]C(C)=O + O=C1[CH]CCC1Cc1ccccc1	3.360
C-C	CC(=O)CC1CC[CH]C1=O + [CH2]c1ccccc1	3.061